**Reaction enthalpies from bond strengths, computed (gas phase, 298.15 K, bond dissociation enthalpies in kcal/mol, ±0.5 kcal/mol)**

O=Cc1cncnn1 + hydrogen peroxide, OO -> water, O + O=C(O)c1cncnn1
Broken: H-C in O=Cc1cncnn1 93.9, O-O in hydrogen peroxide, OO 50.1
Formed: H-O in water, O 118.6, C-O in O=C(O)c1cncnn1 112.3
ΔH = 144.0 - 230.9 = -86.9 kcal/mol

C=CC(=O)C1CC1 + chloromethane, CCl -> methane, C + C=CC(=O)C1CC1Cl
Broken: H-C in C=CC(=O)C1CC1 109.4, C-Cl in chloromethane, CCl 83.6
Formed: H-C in methane, C 104.7, C-Cl in C=CC(=O)C1CC1Cl 91.8
ΔH = 193.0 - 196.5 = -3.5 kcal/mol

CC(=O)NCC(F)OC(C)=O + ammonia, N -> CC(=O)NN + CC(=O)OC(C)F
Broken: N-C in CC(=O)NCC(F)OC(C)=O 97.8, N-H in ammonia, N 107.2
Formed: N-N in CC(=O)NN 76.7, C-H in CC(=O)OC(C)F 104.6
ΔH = 205.0 - 181.3 = 23.7 kcal/mol